**Acidities of N#CCN=C=O, computed (isolated molecules, 298.15 K, from a machine-learned potential, ±0.4 kcal/mol)**

ion formed	atom	deprotonation enthalpy (kcal/mol)
N#C[CH-]N=C=O	C	354.6